Reaction enthalpies from bond strengths, computed (isolated molecules, 298.15 K, bond dissociation enthalpies in kcal/mol, ±0.6 kcal/mol)

CSCC(C)Cl + water, O → CSCC(O)Cl + methane, C
Broken: C-C in CSCC(C)Cl 88.0, O-H in water, O 118.6
Formed: C-O in CSCC(O)Cl 96.5, C-H in methane, C 104.7
ΔH = 206.6 - 201.2 = 5.4 kcal/mol

C[Si](C)(C)C(Cl)Cc1ccc(Cl)cc1 + methane, C → Cc1ccc(CC(Cl)[Si](C)(C)C)cc1 + hydrogen chloride, Cl
Broken: C-Cl in C[Si](C)(C)C(Cl)Cc1ccc(Cl)cc1 97.1, C-H in methane, C 104.7
Formed: C-C in Cc1ccc(CC(Cl)[Si](C)(C)C)cc1 103.6, Cl-H in hydrogen chloride, Cl 103.0
ΔH = 201.8 - 206.6 = -4.8 kcal/mol

C[Si](C)(C)C(Cl)Cc1ccc([N+](=O)[O-])cc1 + chlorine, ClCl → hydrogen chloride, Cl + C[Si](C)(C)C(Cl)Cc1ccc([N+](=O)[O-])cc1Cl
Broken: H-C in C[Si](C)(C)C(Cl)Cc1ccc([N+](=O)[O-])cc1 113.3, Cl-Cl in chlorine, ClCl 57.8
Formed: H-Cl in hydrogen chloride, Cl 103.0, C-Cl in C[Si](C)(C)C(Cl)Cc1ccc([N+](=O)[O-])cc1Cl 97.3
ΔH = 171.1 - 200.3 = -29.2 kcal/mol

Cc1ccc(C(C)Cl)cc1 + chlorine, ClCl → chloromethane, CCl + Cc1ccc(C(Cl)Cl)cc1
Broken: C-C in Cc1ccc(C(C)Cl)cc1 77.0, Cl-Cl in chlorine, ClCl 57.8
Formed: C-Cl in chloromethane, CCl 83.6, C-Cl in Cc1ccc(C(Cl)Cl)cc1 67.3
ΔH = 134.8 - 150.9 = -16.1 kcal/mol